Computed reaction enthalpies from bond strengths (gas phase, 298.15 K, bond dissociation enthalpies in kJ/mol, from a machine-learned potential, ±2 kJ/mol)

CSCNC[N+](=O)[O-] + chloromethane (CCl) -> CNC[N+](=O)[O-] + CSCCl: ΔH 6.3 kJ/mol
  broken: N-C in CSCNC[N+](=O)[O-] 330.7, C-Cl in chloromethane (CCl) 349.7
  formed: N-C in CNC[N+](=O)[O-] 356.1, C-Cl in CSCCl 318.0

CNC(=O)CP(C)(C)=O + ammonia (N) -> CNN + CP(C)(=O)CC=O: ΔH 228.6 kJ/mol
  broken: N-C in CNC(=O)CP(C)(C)=O 423.6, N-H in ammonia (N) 448.6
  formed: N-N in CNN 268.9, C-H in CP(C)(=O)CC=O 374.7

SCCCS + hydrogen chloride (Cl) -> SCC(Cl)CS + hydrogen ([H][H]): ΔH 56.3 kJ/mol
  broken: C-H in SCCCS 407.0, Cl-H in hydrogen chloride (Cl) 431.1
  formed: C-Cl in SCC(Cl)CS 346.4, H-H in hydrogen ([H][H]) 435.4